# Electron affinities of radicals, calculated (gas phase, 298.15 K, machine-learned potential, ±0.5 kcal/mol)

radical	anion	electron affinity (kcal/mol)
[CH2]C(=O)c1coc(C2CC2)n1	[CH2-]C(=O)c1coc(C2CC2)n1	46.0
[CH2]C(=O)c1coc(C(C)C)n1	[CH2-]C(=O)c1coc(C(C)C)n1	46.0
[CH2]C(=O)c1coc(C(C)(C)C)n1	[CH2-]C(=O)c1coc(C(C)(C)C)n1	46.2
[CH2]C(=O)c1coc(Cc2ccccc2)n1	[CH2-]C(=O)c1coc(Cc2ccccc2)n1	47.5
[CH2]C(=O)c1coc(C=O)n1	[CH2-]C(=O)c1coc(C=O)n1	55.6
[CH2]C(=O)c1coc(C#N)n1	[CH2-]C(=O)c1coc(C#N)n1	58.4